Enthalpies of isomers, calculated (gas phase, 298.15 K, from a machine-learned potential, ±0.01 eV)

**C6H8BrN**

isomer	enthalpy above the lowest of these (eV)
C=CC/N=C/C=C\Br	0.002
C=CC/N=C/C=C/Br	0.000
C=CC/N=C\C=C\Br	0.140
C=CC/N=C\C=C/Br	0.166

**C10H8F3NO2**

isomer	enthalpy above the lowest of these (eV)
O=CC/C(=N\O)c1ccc(C(F)(F)F)cc1	0.000
O=CC/C(=N/O)c1ccc(C(F)(F)F)cc1	0.135

**C12H14N4O**

isomer	enthalpy above the lowest of these (eV)
C(#C[C@H]1C[C@H]2OCNC[C@H]2N1)c1ccnnc1	0.118
C(#C[C@H]1C[C@H]2OCNC[C@@H]2N1)c1ccnnc1	0.188
C(#C[C@H]1C[C@@H]2OCNC[C@@H]2N1)c1ccnnc1	0.000
C(#C[C@H]1C[C@@H]2OCNC[C@H]2N1)c1ccnnc1	0.227

**C9H15NO2**

isomer	enthalpy above the lowest of these (eV)
COC(=O)[C@H]1C[C@@H]1/C=C/N(C)C	0.000
COC(=O)[C@H]1C[C@H]1/C=C/N(C)C	0.033
COC(=O)[C@H]1C[C@@H]1/C=C\N(C)C	0.159
COC(=O)[C@H]1C[C@H]1/C=C\N(C)C	0.184